Calculated bond dissociation enthalpy by substituent (isolated molecules, 298.15 K, from a machine-learned potential, ±0.5 kcal/mol):

substituent: molecule; product; bond dissociation enthalpy (kcal/mol)
dimethylamino: CN(C)c1cccnc1[N+](=O)[O-]; CN(C)c1[c]ccnc1[N+](=O)[O-] + [H]; 112.1
vinyl: C=Cc1cccnc1[N+](=O)[O-]; C=Cc1[c]ccnc1[N+](=O)[O-] + [H]; 112.5
methyl: Cc1cccnc1[N+](=O)[O-]; Cc1[c]ccnc1[N+](=O)[O-] + [H]; 112.9
4-aminophenyl: Nc1ccc(-c2cccnc2[N+](=O)[O-])cc1; Nc1ccc(-c2[c]ccnc2[N+](=O)[O-])cc1 + [H]; 113.1
H: 2-nitropyridine (O=[N+]([O-])c1ccccn1); O=[N+]([O-])c1c[c]ccn1 + [H]; 113.2
phenyl: O=[N+]([O-])c1ncccc1-c1ccccc1; O=[N+]([O-])c1ncc[c]c1-c1ccccc1 + [H]; 113.3
hydroxymethyl: O=[N+]([O-])c1ncccc1CO; O=[N+]([O-])c1ncc[c]c1CO + [H]; 113.4
acetyl: CC(=O)c1cccnc1[N+](=O)[O-]; CC(=O)c1[c]ccnc1[N+](=O)[O-] + [H]; 113.6
mercapto: O=[N+]([O-])c1ncccc1S; O=[N+]([O-])c1ncc[c]c1S + [H]; 113.6
2-furyl: O=[N+]([O-])c1ncccc1-c1ccco1; O=[N+]([O-])c1ncc[c]c1-c1ccco1 + [H]; 114.1
carbamoyl: NC(=O)c1cccnc1[N+](=O)[O-]; NC(=O)c1[c]ccnc1[N+](=O)[O-] + [H]; 115.1
methoxycarbonyl: COC(=O)c1cccnc1[N+](=O)[O-]; COC(=O)c1[c]ccnc1[N+](=O)[O-] + [H]; 115.1
acetoxy: CC(=O)Oc1cccnc1[N+](=O)[O-]; CC(=O)Oc1[c]ccnc1[N+](=O)[O-] + [H]; 115.1
nitro: O=[N+]([O-])c1cccnc1[N+](=O)[O-]; O=[N+]([O-])c1[c]ccnc1[N+](=O)[O-] + [H]; 116.1

methylthio: CSC(Cl)CCc1ccc(Cl)cc1; CS[CH]Cl + [CH2]Cc1ccc(Cl)cc1; 85.0
cyclopropyl: Clc1ccc(CCC(Cl)C2CC2)cc1; [CH2]Cc1ccc(Cl)cc1 + Cl[CH]C1CC1; 88.2
hydroxy: OC(Cl)CCc1ccc(Cl)cc1; O[CH]Cl + [CH2]Cc1ccc(Cl)cc1; 89.5
methyl: CC(Cl)CCc1ccc(Cl)cc1; C[CH]Cl + [CH2]Cc1ccc(Cl)cc1; 89.6
H: ClCCCc1ccc(Cl)cc1; [CH2]Cl + [CH2]Cc1ccc(Cl)cc1; 90.0
carboxymethyl: O=C(O)CC(Cl)CCc1ccc(Cl)cc1; O=C(O)C[CH]Cl + [CH2]Cc1ccc(Cl)cc1; 90.2

methylthio: CSCC(CO)CO; [CH2]C(CO)CSC + [OH]; 94.0
chloromethyl: OCC(CO)CCCl; [OH] + [CH2]C(CO)CCCl; 94.5
methoxy: COCC(CO)CO; [CH2]C(CO)COC + [OH]; 95.0
benzyl: OCC(CO)CCc1ccccc1; [OH] + [CH2]C(CO)CCc1ccccc1; 95.1
cyclobutyl: OCC(CO)CC1CCC1; [OH] + [CH2]C(CO)CC1CCC1; 95.2
4-methoxyphenyl: COc1ccc(CC(CO)CO)cc1; [CH2]C(CO)Cc1ccc(OC)cc1 + [OH]; 95.2
phenyl: OCC(CO)Cc1ccccc1; [OH] + [CH2]C(CO)Cc1ccccc1; 95.3
vinyl: C=CCC(CO)CO; [CH2]C(CO)CC=C + [OH]; 95.5
H: CC(CO)CO; [CH2]C(C)CO + [OH]; 95.7
ethynyl: C#CCC(CO)CO; C#CCC([CH2])CO + [OH]; 96.0